Computed enthalpies of homolysis (gas phase, 298.15 K, ±0.02 eV)

CCS(=O)(=O)NCC=O:

bond: radicals formed | enthalpy of homolysis (eV)
- N-S: CC[S](=O)=O + [NH]CC=O | 3.232
- C-S: ethyl radical ([CH2]C) + O=CCN[S](=O)=O | 3.253
- C-C: [CH2]NS(=O)(=O)CC + formyl radical ([CH]=O) | 3.400
- C-H: CCS(=O)(=O)N[CH]C=O + hydrogen atom ([H]) | 3.487
- C-N: CCS([NH])(=O)=O + [CH2]C=O | 3.506
- C-H: CCS(=O)(=O)NC[C]=O + hydrogen atom ([H]) | 3.917
- C-C: methyl radical ([CH3]) + [CH2]S(=O)(=O)NCC=O | 4.028
- C-H: C[CH]S(=O)(=O)NCC=O + hydrogen atom ([H]) | 4.306
- C-H: [CH2]CS(=O)(=O)NCC=O + hydrogen atom ([H]) | 4.390
- N-H: CCS(=O)(=O)[N]CC=O + hydrogen atom ([H]) | 4.468

CCS(=O)(=O)NCCN:

- C-S: ethyl radical ([CH2]C) + NCCN[S](=O)=O | 3.213
- N-S: CC[S](=O)=O + [NH]CCN | 3.282
- C-C: [CH2]NS(=O)(=O)CC + [CH2]N | 3.468
- C-N: [CH2]CNS(=O)(=O)CC + amino radical ([NH2]) | 3.833
- C-N: CCS([NH])(=O)=O + [CH2]CN | 3.936
- C-C: methyl radical ([CH3]) + [CH2]S(=O)(=O)NCCN | 4.026
- C-H: CCS(=O)(=O)NC[CH]N + hydrogen atom ([H]) | 4.060
- C-H: CCS(=O)(=O)N[CH]CN + hydrogen atom ([H]) | 4.099
- C-H: C[CH]S(=O)(=O)NCCN + hydrogen atom ([H]) | 4.352
- N-H: CCS(=O)(=O)NCC[NH] + hydrogen atom ([H]) | 4.384
- N-H: CCS(=O)(=O)[N]CCN + hydrogen atom ([H]) | 4.427
- C-H: [CH2]CS(=O)(=O)NCCN + hydrogen atom ([H]) | 4.427